# Geometry, calculated (isolated molecules, Å, at the energy minimum)

20
C6H6F3N3O2
H -1.076 1.539 -3.307
H 3.070 -1.564 0.772
N -2.355 0.990 -1.827
C -2.631 -0.610 1.915
C -1.145 1.111 -2.318
F -3.258 0.537 2.109
H 4.252 -0.421 0.125
O 0.944 -0.155 0.177
C 3.253 -0.516 0.547
O -1.427 -0.444 1.285
C -0.094 0.243 -0.535
N -2.468 0.456 -0.587
N 0.021 0.759 -1.728
H 3.212 0.052 1.473
F -3.431 -1.432 1.259
C 2.241 0.001 -0.440
H 2.248 -0.557 -1.374
H 2.387 1.054 -0.673
F -2.353 -1.142 3.091
C -1.390 0.098 0.035
SMILES: CCOc1ncnnc1OC(F)(F)F

22
C8H14
C -0.661 -0.400 0.107
C -0.057 -1.685 -0.468
H -1.115 -3.035 0.848
C 2.354 -2.156 0.583
H 0.059 -1.551 -1.547
C 1.274 -1.937 0.092
C -0.489 2.116 0.351
C -0.971 -2.886 -0.221
H -1.678 -0.303 -0.283
C 0.291 3.368 -0.022
H 0.209 0.953 -1.314
H 1.155 0.744 0.147
H 3.307 -2.351 1.008
H -0.543 -3.795 -0.637
H 0.343 3.482 -1.105
H -0.544 2.025 1.438
C 0.133 0.853 -0.226
H -0.171 4.265 0.388
H -1.945 -2.716 -0.680
H -1.519 2.204 -0.003
H 1.313 3.314 0.355
H -0.745 -0.509 1.191
SMILES: C#C[C@@H](C)CCCC

25
C7H11N5O2
H 0.877 -1.693 4.323
N 1.258 -0.914 -0.431
H 0.207 1.642 -3.475
N 0.684 -0.967 1.903
C -0.295 0.480 -1.100
H -3.210 2.649 0.149
C 0.763 -0.268 -1.555
H -0.899 0.270 -3.700
H 1.195 -0.402 -2.526
H -1.518 1.934 -3.794
H 2.028 -1.555 -0.334
N -1.110 1.289 -1.883
H -1.907 1.530 0.506
C 0.497 -0.531 0.600
N -2.374 2.167 -0.118
N -0.456 0.307 0.259
O 2.459 -2.316 1.510
H 2.636 -1.878 4.173
C -0.809 1.281 -3.301
H 1.586 -3.255 3.869
C 1.673 -2.177 3.763
H 0.036 -0.597 2.575
C -2.159 2.105 -1.455
O -2.821 2.743 -2.256
C 1.657 -1.842 2.297
SMILES: CC(=O)Nc1nc(N(C)C(N)=O)c[nH]1

20
C8H9NO2
H 0.189 -1.247 -1.171
H -0.344 -1.615 1.408
C 1.254 0.568 0.654
C -0.850 -0.646 1.373
H 0.590 0.271 2.696
O -0.717 0.892 -3.152
N 2.667 -1.644 0.619
H 1.917 1.397 0.904
H -1.746 -0.790 -2.757
C -0.997 -0.047 -2.448
C 0.153 0.458 1.717
H 0.123 1.770 -0.714
C -1.400 -0.458 -0.019
O -2.586 -0.415 -0.261
C 0.644 0.812 -0.730
C -0.346 -0.291 -1.106
H -1.680 -0.664 2.075
H -0.359 1.420 1.763
H 1.418 0.884 -1.491
C 2.069 -0.654 0.642
SMILES: N#C[C@@H]1CCC(=O)[C@@H](C=O)C1

19
C5H4F6O4
C -0.916 0.315 1.430
O -1.387 -0.528 2.144
H 1.126 -1.235 -0.842
O -0.858 -0.718 -1.160
C 0.388 0.067 0.682
F 2.918 1.272 0.728
F -2.132 -1.161 -2.840
O 0.837 1.202 -0.048
F 2.002 3.013 -0.150
H 1.128 -0.236 1.424
H -0.059 -1.978 0.279
C 0.207 -1.082 -0.280
O -1.450 1.512 1.201
C -1.130 -1.618 -2.118
H -2.269 1.551 1.711
F -0.085 -1.829 -2.923
F -1.473 -2.807 -1.614
C 1.769 1.942 0.576
F 1.387 2.319 1.799
SMILES: O=C(O)[C@@H](COC(F)(F)F)OC(F)(F)F

23
C9H12ClN
C 0.324 0.333 0.266
H 0.736 -2.002 -1.237
H -1.689 -1.206 1.493
C -0.115 -2.002 -0.562
H -1.963 -0.689 -2.118
H -0.403 0.067 -2.432
C -0.710 -0.601 -0.366
H 3.375 1.795 -0.096
Cl 2.105 0.094 -1.843
C 2.057 2.047 1.586
H -1.649 0.954 -1.551
H -2.451 0.184 0.702
H 2.715 2.719 2.121
C 2.428 1.537 0.354
C 0.084 0.924 1.515
N 0.898 1.752 2.171
C -1.941 -0.763 0.530
H -0.843 0.712 2.026
C -1.201 -0.029 -1.702
H -2.642 -1.432 0.031
C 1.556 0.680 -0.304
H 0.204 -2.415 0.395
H -0.877 -2.661 -0.979
SMILES: CC(C)(C)c1cnccc1Cl